## Bonds broken and formed, calculated (gas phase, 298.15 K, bond dissociation enthalpies in kcal/mol, ±0.5 kcal/mol)

CC(C)N1CCC(C2CC2)CC1 + BrBr (bromine) -> BrC1CC1 (bromocyclopropane) + CC(C)N1CCC(Br)CC1: ΔH -5.2 kcal/mol
  broken: C-C in CC(C)N1CCC(C2CC2)CC1 98.6, Br-Br in BrBr (bromine) 46.0
  formed: C-Br in BrC1CC1 (bromocyclopropane) 77.5, C-Br in CC(C)N1CCC(Br)CC1 72.3

C=COC(C=C)C=C + ClCl (chlorine) -> Cl (hydrogen chloride) + C=COC(C=C)C=CCl: ΔH -29.8 kcal/mol
  broken: H-C in C=COC(C=C)C=C 110.9, Cl-Cl in ClCl (chlorine) 57.8
  formed: H-Cl in Cl (hydrogen chloride) 103.0, C-Cl in C=COC(C=C)C=CCl 95.5